Calculated conformers (isolated molecules, atoms numbered as in the SMILES, hydrogens last, from a machine-learned potential, ±0.1 kcal/mol):

C[C@@H](O[C@@H]1[C@H](F)S[C@@H](S(C)(=O)=O)[C@]1(O)S(C)(=O)=O)B(O)O

conformer  shape                                                                                                                                                                                                ΔE (kcal/mol)
1          C1-C2-O3-C4 -57°; C2-O3-C4-C5 -72°; S7-C8-S9-C10 -172°; C8-C13-O14-H32 -162°; C8-C13-S15-C16 -84°; hydrogen bond O14-H···O17 2.06 Å; hydrogen bond O20-H···O3 2.16 Å                                 0.00
2          C1-C2-O3-C4 69°; C2-O3-C4-C5 -93°; S7-C8-S9-C10 -164°; C8-C13-O14-H32 119°; C8-C13-S15-C16 178°; hydrogen bond O14-H···O21 1.83 Å                                                                    5.63
3          C1-C2-O3-C4 -54°; C2-O3-C4-C5 -84°; S7-C8-S9-C10 -57°; C8-C13-O14-H32 -37°; C8-C13-S15-C16 -76°; hydrogen bond O14-H···O11 2.14 Å; hydrogen bond O21-H···O18 2.13 Å                                  7.07
4          C1-C2-O3-C4 -76°; C2-O3-C4-C5 -62°; S7-C8-S9-C10 -169°; C8-C13-O14-H32 159°; C8-C13-S15-C16 78°; hydrogen bond O14-H···O3 2.28 Å; hydrogen bond O20-H···O3 2.17 Å; hydrogen bond O20-H···O17 2.13 Å  7.85
5          C1-C2-O3-C4 -147°; C2-O3-C4-C5 -57°; S7-C8-S9-C10 -167°; C8-C13-O14-H32 144°; C8-C13-S15-C16 -174°; hydrogen bond O14-H···O3 2.29 Å                                                                  10.20

COc1n[nH]c(NO[C@@H](O)[C@@H]2CNCC[C@H]3O[C@H]23)n1

conformer  shape                                                                                                                       ΔE (kcal/mol)
1          C1-O2-C3-N4 0°; N5-C6-N7-O8 -27°; C6-N7-O8-C9 116°; N7-O8-C9-O10 70°; O8-C9-O10-H26 -70°; hydrogen bond N5-H···O17 1.90 Å   0.00
2          C1-O2-C3-N4 -1°; N5-C6-N7-O8 29°; C6-N7-O8-C9 -119°; N7-O8-C9-O10 52°; O8-C9-O10-H26 -65°; hydrogen bond N5-H···O17 1.92 Å  1.80

N#CNc1cnc(N(O)/C=N/c2cnnc3nccnc23)o1

conformer  shape                                                                                                                               ΔE (kcal/mol)
1          C2-N3-C4-C5 10°; N6-C7-N8-O9 -157°; C7-N8-O9-H25 161°; C7-N8-C10-N11 -161°; C10-N11-C12-C13 -147°; hydrogen bond O9-H···N11 1.93 Å  0.00
2          C2-N3-C4-C5 -11°; N6-C7-N8-O9 161°; C7-N8-O9-H25 -168°; C7-N8-C10-N11 168°; C10-N11-C12-C13 165°; hydrogen bond O9-H···N11 1.91 Å   0.06
3          C2-N3-C4-C5 5°; N6-C7-N8-O9 161°; C7-N8-O9-H25 -165°; C7-N8-C10-N11 165°; C10-N11-C12-C13 150°; hydrogen bond O9-H···N11 1.92 Å     0.34
4          C2-N3-C4-C5 -118°; N6-C7-N8-O9 0°; C7-N8-O9-H25 172°; C7-N8-C10-N11 -173°; C10-N11-C12-C13 153°; hydrogen bond O9-H···N11 1.95 Å    0.77
5          C2-N3-C4-C5 115°; N6-C7-N8-O9 1°; C7-N8-O9-H25 -174°; C7-N8-C10-N11 175°; C10-N11-C12-C13 151°; hydrogen bond O9-H···N11 1.93 Å     1.19

N#CNc1cnc(N(O)/C=N\c2cnnc3nccnc23)o1

conformer  shape                                                                                                                               ΔE (kcal/mol)
1          C2-N3-C4-C5 -166°; N6-C7-N8-O9 -98°; C7-N8-O9-H25 -105°; C7-N8-C10-N11 29°; C10-N11-C12-C13 -120°                                   0.00
2          C2-N3-C4-C5 12°; N6-C7-N8-O9 -150°; C7-N8-O9-H25 -123°; C7-N8-C10-N11 -164°; C10-N11-C12-C13 130°; hydrogen bond O9-H···N20 1.92 Å  0.49
3          C2-N3-C4-C5 -21°; N6-C7-N8-O9 178°; C7-N8-O9-H25 -107°; C7-N8-C10-N11 178°; C10-N11-C12-C13 132°; hydrogen bond O9-H···N20 1.86 Å   0.56
4          C2-N3-C4-C5 -21°; N6-C7-N8-O9 -2°; C7-N8-O9-H25 12°; C7-N8-C10-N11 -175°; C10-N11-C12-C13 126°; hydrogen bond O9-H···N6 2.06 Å      2.43